Enthalpies of isomers, calculated (isolated molecules, 298.15 K, ±1.1 kJ/mol):

**C2H5ClN2O**

| isomer | relative enthalpy (kJ/mol) |
| --- | --- |
| NC(=O)NCCl | 0.0 |
| CN(CCl)N=O | 294.7 |

**C11H10N2O**

| isomer | relative enthalpy (kJ/mol) |
| --- | --- |
| C=CC/C(=N\O)c1ccc(C#N)cc1 | 0.0 |
| C=CC/C(=N/O)c1ccc(C#N)cc1 | 10.1 |

**C6H9NO3S**

| isomer | relative enthalpy (kJ/mol) |
| --- | --- |
| C#C[C@H]1OCC[C@@H]1S(N)(=O)=O | 0.0 |
| C#C[C@H]1OCC[C@H]1S(N)(=O)=O | 7.0 |

**C7H10OSi**

| isomer | relative enthalpy (kJ/mol) |
| --- | --- |
| OCc1ccc([SiH3])cc1 | 0.0 |
| OCc1cccc([SiH3])c1 | 0.5 |
| COc1cccc([SiH3])c1 | 25.1 |